Reaction enthalpies from bond strengths, computed (isolated molecules, 298.15 K, bond dissociation enthalpies in kJ/mol, machine-learned potential, ±1.9 kJ/mol)

OCc1cncs1 + ClCl (chlorine) -> Cl (hydrogen chloride) + OC(Cl)c1cncs1
Broken: H-C in OCc1cncs1 350.3, Cl-Cl in ClCl (chlorine) 242.0
Formed: H-Cl in Cl (hydrogen chloride) 431.1, C-Cl in OC(Cl)c1cncs1 289.6
ΔH = 592.3 - 720.7 = -128.4 kJ/mol

[SiH3]c1cncs1 + Cl (hydrogen chloride) -> [SiH3]c1cnc(Cl)s1 + [H][H] (hydrogen)
Broken: C-H in [SiH3]c1cncs1 467.4, Cl-H in Cl (hydrogen chloride) 431.1
Formed: C-Cl in [SiH3]c1cnc(Cl)s1 390.1, H-H in [H][H] (hydrogen) 435.4
ΔH = 898.5 - 825.5 = 73.0 kJ/mol